**Isomers, computed (isolated molecules, 298.15 K, from a machine-learned potential, ±0.012 eV)**

**C9H20B2FN3O7S**

isomer	ΔH relative to the lowest isomer listed (eV)
C[C@@]1(B(O)O)SC[C@@H](F)CN(B(O)O)[C@@]1(C[N+](=O)[O-])OCCN	0.000
C[C@@]1(B(O)O)SC[C@@H](F)CN(B(O)O)[C@]1(C[N+](=O)[O-])OCCN	0.166
C[C@@]1(B(O)O)SC[C@H](F)CN(B(O)O)[C@]1(C[N+](=O)[O-])OCCN	0.223
C[C@@]1(B(O)O)SC[C@H](F)CN(B(O)O)[C@@]1(C[N+](=O)[O-])OCCN	0.405

**C8H10N2Si**

isomer	ΔH relative to the lowest isomer listed (eV)
[SiH3]/C=C/C=N/c1ccncc1	0.000
[SiH3]/C=C\C=N\c1ccncc1	0.061
[SiH3]/C=C/C=N\c1ccncc1	0.094
[SiH3]/C=C\C=N/c1ccncc1	0.181